# Calculated bonds broken and formed (gas phase, 298.15 K, bond dissociation enthalpies in kcal/mol, ±0.6 kcal/mol)

O=C(C=CCO)CCO + C → CCO + CC(=O)C=CCO: ΔH 5.0 kcal/mol
  broken: C-C in O=C(C=CCO)CCO 83.5, C-H in C 104.7
  formed: C-C in CCO 87.0, C-H in CC(=O)C=CCO 96.2

CC(C)c1ccc(S(C)(=O)=O)o1 + ClCl → CC(C)c1ccc(S(=O)(=O)CCl)o1 + Cl: ΔH -23.1 kcal/mol
  broken: C-H in CC(C)c1ccc(S(C)(=O)=O)o1 104.1, Cl-Cl in ClCl 57.8
  formed: C-Cl in CC(C)c1ccc(S(=O)(=O)CCl)o1 82.0, H-Cl in Cl 103.0

NCc1cccc(OCc2ccccc2)c1 + Br → Brc1cccc(OCc2ccccc2)c1 + CN: ΔH 7.9 kcal/mol
  broken: C-C in NCc1cccc(OCc2ccccc2)c1 95.5, Br-H in Br 87.2
  formed: C-Br in Brc1cccc(OCc2ccccc2)c1 82.1, C-H in CN 92.7